## Enthalpies of isomers (calculated, isolated molecules, 298.15 K, machine-learned potential, ±0.2 kcal/mol)

### C6H11O4P

isomer: enthalpy above the lowest of these (kcal/mol)
- O=P(O)(O)O/C=C/C1CCC1: 0.0
- O=P(O)(O)O/C=C\C1CCC1: 0.9

### C3H6BNO3S

- O=C(CB(O)O)/N=C/S: 0.0
- O=C(CB(O)O)/N=C\S: 0.3